## Heats of reaction, computed (isolated molecules, 298.15 K, from a machine-learned potential, ±0.7 kcal/mol)

| reaction | reaction enthalpy (kcal/mol) |
| --- | --- |
| CONC(N)c1ccc(OC(C)Oc2conn2)nc1 + O[N+](=O)[O-] = CONC(N)c1cnc(OC(C)Oc2conn2)cc1[N+](=O)[O-] + O | -24.6 |
| CONC(N)c1ccc(OC(C)Oc2conn2)nc1 + ClCl = CONC(N)c1ccc(OC(C)(Cl)Oc2conn2)nc1 + Cl | -24.7 |
| CONc1ccccc1 + ClCl = ClCONc1ccccc1 + Cl | -31.9 |
| CONc1ccccc1 + O[N+](=O)[O-] = CONc1ccccc1[N+](=O)[O-] + O | -30.9 |
| CONc1ncon1 + O[N+](=O)[O-] = CONc1noc([N+](=O)[O-])n1 + O | -15.5 |
| CONc1ncon1 + ClCl = CONc1noc(Cl)n1 + Cl | -25.4 |